Computed geometry (gas phase, Å, at the energy minimum):

**CC[C@H](N)CCc1ccccc1, C11H17N**

29
CC[C@H](N)CCc1ccccc1
C 2.988 -0.150 -1.236
H -1.306 -1.625 2.298
H 3.638 0.944 -2.966
H -2.814 -2.861 0.071
C -0.859 0.770 1.162
C -1.130 -0.596 0.543
H 3.550 -1.040 -1.488
H -3.233 -0.567 0.976
C 1.546 2.124 -0.574
H -1.216 1.542 0.476
H -1.454 0.861 2.077
H 0.957 0.265 2.193
H -0.800 -2.551 1.065
H 0.699 1.995 1.988
H -2.272 -2.168 -1.457
C -2.925 -2.009 -0.598
N -0.704 -1.635 1.482
C 3.039 0.963 -2.067
H 2.170 -0.993 0.566
C 0.614 1.026 1.493
H -3.954 -2.010 -0.957
H 2.353 2.975 -2.370
C 2.217 -0.124 -0.078
H -0.499 -0.703 -0.345
C 1.486 1.012 0.268
C 2.315 2.103 -1.732
C -2.590 -0.699 0.100
H 0.988 3.016 -0.315
H -2.805 0.135 -0.574

Rotational constants (GHz): 1.594, 0.491, 0.468

**CC(C)(C)C1CCN(N)CC1, C9H20N2**

31
CC(C)(C)C1CCN(N)CC1
H 1.663 -2.682 -3.309
C -1.847 1.922 0.658
H 2.719 -1.819 -0.267
H 0.575 2.280 1.926
H -0.238 -1.102 -3.042
C -1.740 -0.274 1.817
C 1.082 -0.662 0.552
C 0.037 0.354 0.090
H 0.588 -1.559 0.930
H -1.271 -1.107 -0.819
C 2.002 -1.067 -0.588
H -2.383 -0.743 1.072
H -1.115 -1.047 2.263
H -1.285 2.725 0.175
H -2.383 0.124 2.603
H 2.446 -1.248 -3.251
N 1.237 -1.633 -1.687
H 1.693 -0.255 1.357
H -2.545 1.510 -0.069
N 2.159 -2.053 -2.690
H 0.830 0.233 -2.579
C -0.073 1.499 2.326
H 0.550 0.771 2.844
H -0.731 1.955 3.067
H -1.386 0.493 -1.548
C 0.290 -0.654 -2.199
H -2.433 2.361 1.466
C -0.693 -0.231 -1.120
H 0.583 1.240 -0.263
C -0.903 0.854 1.214
H 2.573 -0.186 -0.932

Rotational constants (GHz): 2.322, 0.617, 0.561

**CC(=O)N1CC[C@]2(CCO)OCCC[C@H]12, C11H19NO3**

34
CC(=O)N1CC[C@]2(CCO)OCCC[C@H]12
H 0.917 0.374 -2.437
H -3.627 0.310 -0.291
H -2.247 1.909 0.997
H -0.584 1.184 2.174
H -2.425 0.288 -1.580
C 1.068 -2.446 0.857
C 0.381 1.037 1.691
C 1.544 1.185 -0.529
C 0.205 0.955 0.170
O 0.946 2.442 -2.543
H 2.491 1.156 -2.451
H 1.029 1.863 1.975
N 0.538 -1.200 0.966
H 1.171 -2.835 -1.252
O 1.825 -2.883 1.710
H 0.146 2.600 -2.032
H 2.055 -0.316 2.107
H -2.083 -1.671 -0.024
C -2.068 1.763 -0.073
C 0.687 -3.247 -0.366
H 2.228 0.391 -0.219
H -1.952 -0.558 1.323
H 1.033 -4.264 -0.218
C -0.275 -0.501 -0.016
C 1.482 1.231 -2.049
H -2.570 2.564 -0.610
O -0.686 1.928 -0.369
C 0.967 -0.327 2.062
H -0.045 -0.850 -1.023
H 1.961 2.131 -0.179
H 0.608 -0.703 3.019
H -0.388 -3.245 -0.537
C -1.771 -0.663 0.250
C -2.561 0.398 -0.502

Rotational constants (GHz): 0.857, 0.471, 0.413

**CC(=O)N1CC[C@]2(CCO)OCCC[C@@H]12, C11H19NO3**

34
CC(=O)N1CC[C@]2(CCO)OCCC[C@@H]12
C 2.577 -1.149 -0.035
H -2.955 -0.451 3.218
C -0.897 -0.141 2.710
H 1.266 1.517 -0.920
O 0.021 -0.539 3.408
H 2.626 -1.647 -2.136
C 1.744 -0.356 0.982
O 0.753 -1.044 -1.713
H 3.636 -0.905 0.061
C 2.167 -0.908 -1.484
H 2.492 0.080 -1.818
H -2.037 0.538 4.358
H -0.018 2.794 -2.547
C 0.308 -0.667 0.620
O 0.575 1.119 -3.495
H 0.583 0.173 -3.312
H -1.256 1.552 -2.631
H 0.209 -1.762 0.640
C -0.187 1.721 -2.465
H 2.470 -2.212 0.189
H -2.024 -0.154 -1.717
C 0.220 1.259 -1.072
H 1.943 0.714 0.921
H -0.345 1.827 -0.331
C -1.491 -0.580 -0.871
H 1.966 -0.676 1.995
H -1.590 -1.664 -0.909
H -2.353 0.995 0.370
C -1.995 -0.031 0.472
H -2.810 -0.633 0.870
C -2.202 0.333 3.306
C -0.008 -0.240 -0.818
N -0.810 -0.083 1.351
H -2.583 1.222 2.806

Rotational constants (GHz): 1.012, 0.459, 0.363

**C1CN[C@H]2CC[C@@H]3C[C@@]32C1, C9H15N**

25
C1CN[C@H]2CC[C@@H]3C[C@@]32C1
H -1.035 -1.438 0.886
H 1.384 -1.816 1.655
H -0.823 2.450 0.299
H -0.074 -0.045 2.578
H -2.111 -0.508 -1.693
C -1.414 1.720 -0.251
H 2.410 0.618 0.145
H 3.160 -0.982 0.143
C -0.102 -0.298 -0.710
H 1.663 -0.575 -1.885
C 1.552 -0.731 1.556
C -1.073 -0.254 -1.854
C -0.698 -0.410 0.681
C 2.209 -0.452 0.214
H -2.069 0.941 1.698
H -2.264 2.236 -0.698
H 0.145 1.617 -1.872
H -0.681 -0.557 -2.815
H -2.767 0.109 0.318
H 1.201 -1.971 -0.923
N 0.311 0.029 1.646
C 1.272 -0.878 -0.911
C -1.860 0.586 0.689
C -0.536 1.030 -1.272
H 2.202 -0.421 2.374

Rotational constants (GHz): 2.234, 1.364, 1.033

**C=CC#Cc1nccs1, C7H5NS**

14
C=CC#Cc1nccs1
S 1.518 0.181 -1.762
H -2.795 0.283 2.291
N 1.837 -1.316 0.304
C -2.535 0.717 1.335
H 3.692 -0.736 -2.425
H -3.120 2.030 -0.213
C -3.363 1.587 0.742
H 3.711 -2.158 -0.190
C 2.939 -0.758 -1.657
C -0.230 -0.062 0.330
H -4.294 1.864 1.210
C -1.294 0.311 0.772
C 2.930 -1.482 -0.499
C 1.003 -0.462 -0.238

Rotational constants (GHz): 4.743, 0.645, 0.568